**Computed conformers (gas phase, atoms numbered as in the SMILES, hydrogens last, ±0.004 eV)**

COC(=O)C[C@@H]1N[C@@](C[C@H](N)C(C)(C)C)(C(=O)O)CC[C@@H]1/C=N/O

conformer: shape | relative energy (eV)
1: C1-O2-C3-O4 0°; O2-C3-C5-C6 178°; C3-C5-C6-N7 -66°; N7-C8-C9-C10 69°; C8-C9-C10-N11 -73°; C5 on C6 equatorial; C9 on C8 equatorial; C16 on C8 axial; C22 on C21 axial; hydrogen bond N11-H···N7 2.20 Å; hydrogen bond O18-H···O4 2.04 Å; hydrogen bond O18-H···N7 2.10 Å | 0.000
2: C1-O2-C3-O4 -1°; O2-C3-C5-C6 -156°; C3-C5-C6-N7 -177°; N7-C8-C9-C10 -64°; C8-C9-C10-N11 -101°; C5 on C6 equatorial; C9 on C8 equatorial; C16 on C8 axial; C22 on C21 axial | 0.192
3: C1-O2-C3-O4 1°; O2-C3-C5-C6 -137°; C3-C5-C6-N7 179°; N7-C8-C9-C10 -176°; C8-C9-C10-N11 -69°; C5 on C6 equatorial; C9 on C8 equatorial; C16 on C8 axial; C22 on C21 axial | 0.266
4: C1-O2-C3-O4 0°; O2-C3-C5-C6 -162°; C3-C5-C6-N7 -171°; N7-C8-C9-C10 -32°; C8-C9-C10-N11 -54°; C5 on C6 equatorial; C9 on C8 equatorial; C16 on C8 axial; C22 on C21 axial; hydrogen bond N7-H···N11 2.28 Å | 0.290
5: C1-O2-C3-O4 -5°; O2-C3-C5-C6 -76°; C3-C5-C6-N7 -63°; N7-C8-C9-C10 168°; C8-C9-C10-N11 -81° | 0.315

COC(=O)C[C@@H]1NC[C@@H]2CSCO[C@]21OC

1: C1-O2-C3-O4 4°; O2-C3-C5-C6 60°; C3-C5-C6-N7 -177°; O13-C14-O15-C16 49°; C8 on C9 equatorial; O15 on C14 axial; C6 on C14 equatorial | 0.000
2: C1-O2-C3-O4 -3°; O2-C3-C5-C6 -68°; C3-C5-C6-N7 -56°; O13-C14-O15-C16 47°; C8 on C9 equatorial; O15 on C14 axial; C6 on C14 equatorial | 0.012
3: C1-O2-C3-O4 3°; O2-C3-C5-C6 110°; C3-C5-C6-N7 -63°; O13-C14-O15-C16 48°; C8 on C9 equatorial; O15 on C14 axial; C6 on C14 equatorial | 0.022
4: C1-O2-C3-O4 -2°; O2-C3-C5-C6 -121°; C3-C5-C6-N7 -168°; O13-C14-O15-C16 49°; C8 on C9 equatorial; O15 on C14 axial; C6 on C14 equatorial | 0.070
5: C1-O2-C3-O4 -1°; O2-C3-C5-C6 -51°; C3-C5-C6-N7 58°; O13-C14-O15-C16 41°; C8 on C9 equatorial; O15 on C14 axial; C6 on C14 equatorial | 0.120

COC(=O)C[C@@H]1NC[C@H]2CSCO[C@]21OC

1: C1-O2-C3-O4 -3°; O2-C3-C5-C6 -54°; C3-C5-C6-N7 -57°; O13-C14-O15-C16 54°; C8 on C9 axial; O15 on C14 axial; C6 on C14 equatorial | 0.000
2: C1-O2-C3-O4 3°; O2-C3-C5-C6 133°; C3-C5-C6-N7 71°; O13-C14-O15-C16 42°; C8 on C9 axial; O15 on C14 axial; C6 on C14 equatorial; hydrogen bond N7-H···O4 2.24 Å | 0.047
3: C1-O2-C3-O4 -1°; O2-C3-C5-C6 -94°; C3-C5-C6-N7 -59°; O13-C14-O15-C16 50°; C8 on C9 axial; O15 on C14 axial; C6 on C14 equatorial; hydrogen bond N7-H···O4 2.28 Å | 0.090
4: C1-O2-C3-O4 2°; O2-C3-C5-C6 130°; C3-C5-C6-N7 80°; O13-C14-O15-C16 48°; C8 on C9 axial; O15 on C14 axial; C6 on C14 equatorial | 0.136
5: C1-O2-C3-O4 3°; O2-C3-C5-C6 131°; C3-C5-C6-N7 52°; O13-C14-O15-C16 -64°; hydrogen bond N7-H···O4 2.14 Å | 0.140

COC(=O)CCC(=O)c1cccc(F)c1

1: C1-O2-C3-O4 2°; O2-C3-C5-C6 163°; C3-C5-C6-C7 -67°; C5-C6-C7-O8 -7°; C6-C7-C9-C10 2° | 0.000
2: C1-O2-C3-O4 0°; O2-C3-C5-C6 178°; C3-C5-C6-C7 180°; C5-C6-C7-O8 0°; C6-C7-C9-C10 180° | 0.037
3: C1-O2-C3-O4 -1°; O2-C3-C5-C6 -178°; C3-C5-C6-C7 67°; C5-C6-C7-O8 39°; C6-C7-C9-C10 28° | 0.045
4: C1-O2-C3-O4 4°; O2-C3-C5-C6 24°; C3-C5-C6-C7 62°; C5-C6-C7-O8 3°; C6-C7-C9-C10 0° | 0.057